Calculated positions (Å) and forces (kcal/mol/Å, ±0.2), one bond to hydrogen stretched or pressed. Atoms in the order of the SMILES, hydrogens last

molecule,bond,relaxed length (Å),length (Å),"force on H, away from its neighbour (kcal/mol/Å)",energy above the relaxed shape (kcal/mol)
C[Si](C)(C)C[C@@H](Cl)C=O,C8–H22,1.104,0.971,137.4,8.0
C=CC[C@@H](O)[C@@H](O)Cc1cccs1,O7–H22,0.962,0.885,118.7,4.2
S=C(NCl)Nc1cccs1,C7–H13,1.080,1.404,-110.9,24.2
NC(=O)[C@@H]1[C@@H]2C=CC=C[C@@H]21,C9–H18,1.082,1.299,-95.5,12.7
[N-]=[N+]=N/C=C\C(=O)O,C5–H10,1.079,0.992,91.1,3.6
CC(=O)/C=C/[C@@H](O)C(F)(F)F,C1–H14,1.091,1.004,85.5,3.4
Cc1ccc(CC(=O)OC(=O)CCCl)cc1,C13–H26,1.084,0.997,87.4,3.5
C=C[C@@H](N)N/C=C/Cl,N4–H14,1.012,1.114,-74.4,4.2

C[Si](C)(C)C[C@@H](Cl)C=O:

atom x y z Fx Fy Fz
C1 -1.956 0.482 -0.212 0.0 0.0 0.1
Si2 -0.357 0.158 0.691 -0.1 0.1 -0.6
C3 -0.252 1.186 2.245 -0.1 -0.3 0.7
C4 -0.215 -1.652 1.123 -0.5 0.0 0.5
C5 1.095 0.699 -0.407 0.3 -0.3 0.3
C6 0.999 0.309 -1.868 -3.5 -0.1 -0.6
Cl7 2.384 0.967 -2.814 0.4 -0.1 -0.2
C8 1.049 -1.190 -2.053 -109.6 62.1 -23.9
O9 0.094 -1.843 -2.389 -8.6 -3.9 -2.6
H10 -2.034 1.522 -0.530 0.0 0.0 0.1
H11 -2.811 0.268 0.432 0.1 0.0 -0.1
H12 -2.039 -0.153 -1.095 0.0 0.0 0.0
H13 0.703 1.039 2.752 0.0 0.0 0.0
H14 -1.044 0.913 2.944 0.2 0.1 -0.3
H15 -0.353 2.250 2.026 0.0 0.2 -0.2
H16 -0.988 -1.926 1.845 0.3 0.1 -0.3
H17 -0.339 -2.290 0.249 0.0 -0.2 -0.2
H18 0.751 -1.877 1.577 0.2 0.0 0.1
H19 2.030 0.313 0.010 -0.2 0.3 0.1
H20 1.162 1.788 -0.351 0.1 0.3 0.2
H21 0.097 0.690 -2.340 0.0 0.7 0.1
H22 1.909 -1.598 -1.861 121.1 -59.1 26.8

C=CC[C@@H](O)[C@@H](O)Cc1cccs1:

atom x y z Fx Fy Fz
C1 0.467 -3.275 -1.010 -0.4 0.3 -0.2
C2 -0.420 -2.525 -1.662 -0.1 0.0 -0.2
C3 -1.623 -1.898 -1.032 -0.5 -0.2 0.0
C4 -1.687 -0.395 -1.246 0.2 -0.1 -0.6
O5 -2.862 0.072 -0.609 0.0 0.2 0.0
C6 -0.468 0.357 -0.725 -1.0 -1.6 -1.0
O7 -0.755 1.727 -0.979 -78.4 -66.5 -55.2
C8 -0.199 0.118 0.761 -0.1 0.4 -0.4
C9 0.904 0.993 1.265 0.3 0.6 0.5
C10 0.805 2.214 1.879 -0.2 -0.6 0.0
C11 2.069 2.805 2.159 0.2 -0.4 -0.2
C12 3.109 2.023 1.747 0.2 0.4 0.2
S13 2.556 0.573 1.023 0.0 -0.2 -0.3
H14 1.316 -3.713 -1.514 0.2 0.0 -0.1
H15 0.357 -3.478 0.047 0.1 -0.1 0.3
H16 -0.279 -2.345 -2.724 0.0 -0.2 0.1
H17 -2.534 -2.318 -1.464 0.2 0.2 0.0
H18 -1.652 -2.115 0.037 0.0 -0.1 0.1
H19 -1.744 -0.189 -2.322 0.2 -0.1 0.3
H20 -2.832 1.032 -0.666 -0.1 -0.4 -0.1
H21 0.410 0.047 -1.301 -0.3 0.3 0.1
H22 -0.153 2.215 -0.551 79.9 67.4 56.3
H23 0.057 -0.931 0.910 -0.3 0.3 -0.2
H24 -1.111 0.328 1.320 0.0 -0.2 0.1
H25 -0.145 2.659 2.135 -0.2 0.1 0.0
H26 2.198 3.759 2.646 0.1 0.2 0.1
H27 4.164 2.216 1.838 -0.1 0.0 0.0

S=C(NCl)Nc1cccs1:

atom x y z Fx Fy Fz
S1 1.265 1.264 -2.335 0.0 0.5 -0.1
C2 1.095 -0.257 -1.725 -0.1 -0.6 -0.1
N3 1.613 -1.316 -2.474 -1.0 0.0 1.2
Cl4 2.070 -2.770 -1.656 -0.1 0.2 -0.1
N5 0.432 -0.620 -0.619 0.4 1.2 -1.2
C6 -0.270 0.183 0.282 2.4 -9.0 -0.7
C7 -0.842 -0.318 1.422 5.6 -92.5 26.0
C8 -1.521 0.681 2.163 -1.7 -4.0 4.2
C9 -1.446 1.905 1.566 0.8 -1.8 -0.2
S10 -0.551 1.873 0.101 -0.1 -0.2 0.3
H11 2.376 -1.002 -3.056 0.9 0.3 -0.6
H12 0.449 -1.601 -0.383 -0.5 -0.5 1.1
H13 -0.758 -1.669 1.794 -6.3 106.6 -30.1
H14 -2.034 0.496 3.093 -0.1 0.0 0.1
H15 -1.856 2.840 1.910 -0.2 -0.2 0.2

NC(=O)[C@@H]1[C@@H]2C=CC=C[C@@H]21:

atom x y z Fx Fy Fz
N1 1.528 -1.457 0.458 -0.2 0.3 0.2
C2 0.667 -1.710 -0.556 0.1 0.1 0.2
O3 0.975 -2.380 -1.525 0.0 -0.3 -0.4
C4 -0.738 -1.197 -0.438 0.1 0.3 0.1
C5 -1.128 0.166 -0.967 0.7 0.4 -0.3
C6 -0.098 1.171 -1.261 0.5 0.3 0.7
C7 0.663 1.730 -0.300 -2.1 -1.4 -0.9
C8 0.407 1.470 1.105 -0.8 0.3 5.8
C9 -0.552 0.606 1.489 -21.2 -6.2 82.5
C10 -1.323 -0.189 0.521 -2.4 -1.2 4.3
H11 2.485 -1.719 0.310 0.2 -0.1 0.0
H12 1.311 -0.756 1.143 0.1 -0.2 0.2
H13 -1.433 -1.971 -0.730 0.0 -0.1 0.1
H14 -1.994 0.173 -1.612 -0.2 0.1 0.3
H15 0.019 1.477 -2.290 0.1 0.1 -0.5
H16 1.417 2.456 -0.567 0.5 0.2 0.3
H17 0.944 2.045 1.847 0.3 0.0 -0.1
H18 -0.876 0.506 2.743 24.1 7.3 -92.1
H19 -2.327 -0.437 0.837 0.2 0.1 -0.3

[N-]=[N+]=N/C=C\C(=O)O:

atom x y z Fx Fy Fz
N1 3.837 -0.057 0.605 -0.3 0.2 0.1
N2 2.711 -0.006 0.519 0.0 -0.3 -0.1
N3 1.476 0.107 0.591 0.7 -0.1 -0.1
C4 0.786 -0.257 -0.565 -0.8 0.9 2.0
C5 -0.549 -0.204 -0.676 36.8 24.3 76.0
C6 -1.460 0.237 0.389 2.0 0.2 1.0
O7 -1.161 0.594 1.498 -0.4 0.4 0.9
O8 -2.743 0.194 -0.043 -1.0 0.0 -0.1
H9 1.378 -0.597 -1.406 0.1 -0.1 -0.2
H10 -0.958 -0.480 -1.537 -37.6 -25.3 -79.0
H11 -3.282 0.493 0.700 0.5 -0.1 -0.3

CC(=O)/C=C/[C@@H](O)C(F)(F)F:

atom x y z Fx Fy Fz
C1 2.255 -2.145 1.189 -49.1 -2.9 63.9
C2 1.515 -0.841 1.308 -0.9 -1.2 1.1
O3 1.584 -0.146 2.299 0.0 1.2 0.6
C4 0.687 -0.450 0.131 0.2 0.0 -0.5
C5 -0.013 0.683 0.151 0.0 0.5 -0.1
C6 -0.853 1.156 -0.989 -0.3 -0.4 -0.3
O7 -0.861 0.201 -2.016 -0.3 0.5 -0.6
C8 -2.279 1.435 -0.525 -0.8 -0.5 -0.2
F9 -3.033 1.812 -1.570 0.4 0.0 0.3
F10 -2.300 2.429 0.365 0.0 0.1 0.2
F11 -2.859 0.374 0.023 0.2 0.3 -0.2
H12 1.548 -2.955 1.012 -1.2 -0.1 1.4
H13 2.821 -2.336 2.095 -1.3 0.0 0.7
H14 2.872 -2.113 0.397 52.6 2.7 -67.3
H15 0.665 -1.099 -0.733 0.0 0.1 0.3
H16 0.027 1.315 1.030 0.0 -0.1 0.0
H17 -0.470 2.122 -1.337 0.1 0.0 0.0
H18 -1.359 0.555 -2.758 0.5 -0.3 0.8

Cc1ccc(CC(=O)OC(=O)CCCl)cc1:

atom x y z Fx Fy Fz
C1 3.001 -1.944 0.382 -0.8 -0.5 -0.9
C2 1.564 -1.547 0.570 0.4 -0.1 0.0
C3 1.209 -0.513 1.432 0.1 0.3 0.5
C4 -0.119 -0.115 1.568 -0.3 -0.9 -1.1
C5 -1.127 -0.747 0.845 0.4 0.3 0.3
C6 -2.558 -0.278 0.928 0.2 -0.7 -0.3
C7 -3.113 0.184 -0.404 -0.5 -0.2 0.0
O8 -4.211 -0.034 -0.806 0.5 0.3 0.2
O9 -2.200 0.807 -1.256 -0.4 -0.2 -0.4
C10 -1.291 1.681 -0.733 0.0 0.1 0.5
O11 -1.523 2.363 0.226 0.2 0.1 -0.1
C12 -0.020 1.669 -1.526 0.5 -2.2 -0.2
C13 0.995 2.627 -0.946 25.2 -79.9 4.9
Cl14 2.521 2.519 -1.864 0.7 -0.3 -0.2
C15 -0.778 -1.799 -0.004 0.5 0.4 0.2
C16 0.547 -2.190 -0.140 -0.5 -0.4 -0.2
H17 3.606 -1.642 1.232 0.4 0.3 0.7
H18 3.416 -1.470 -0.509 0.1 -0.1 0.1
H19 3.095 -3.022 0.258 0.1 0.4 0.0
H20 1.977 -0.007 2.003 0.0 -0.2 -0.2
H21 -0.370 0.706 2.224 -0.2 0.6 0.5
H22 -2.645 0.550 1.628 -0.1 0.4 0.3
H23 -3.225 -1.071 1.261 0.1 0.1 -0.1
H24 0.362 0.645 -1.512 -0.5 0.4 -0.1
H25 -0.248 1.907 -2.566 0.2 0.2 0.2
H26 0.686 3.574 -0.995 -26.5 83.1 -4.9
H27 1.222 2.376 0.085 0.3 -1.4 0.1
H28 -1.547 -2.306 -0.573 -0.2 -0.1 -0.3
H29 0.797 -3.004 -0.808 0.0 0.2 0.2

C=C[C@@H](N)N/C=C/Cl:

atom x y z Fx Fy Fz
C1 1.689 1.181 -0.793 0.1 0.7 -0.3
C2 1.285 -0.048 -0.487 -0.2 -1.7 -0.2
C3 -0.129 -0.529 -0.661 -3.7 0.7 -0.3
N4 -0.124 -1.680 -1.550 -64.5 -21.3 -13.2
N5 -0.735 -0.994 0.568 0.4 0.3 -0.1
C6 -1.052 -0.124 1.595 -0.2 -0.6 0.4
C7 -1.055 1.212 1.534 -0.1 0.2 0.4
Cl8 -1.622 2.147 2.877 0.1 -0.1 -0.2
H9 2.713 1.494 -0.651 0.1 0.0 0.1
H10 1.000 1.912 -1.198 -0.1 0.0 0.0
H11 1.976 -0.779 -0.082 0.3 0.0 0.1
H12 -0.742 0.307 -1.022 0.5 -0.2 0.3
H13 0.355 -1.454 -2.411 -2.2 0.2 -1.8
H14 -1.171 -1.968 -1.800 69.6 21.3 15.4
H15 -0.377 -1.891 0.859 -0.2 0.1 -0.1
H16 -1.375 -0.611 2.505 0.1 0.4 -0.3
H17 -0.731 1.800 0.694 0.0 0.1 -0.1